**Geometry and vibrations (computed, isolated molecules, Å, at the energy minimum)**

CN(C)c1cc2cccc(CO)c2[nH]1, C11H14N2O

28
C11H14N2O
H 0.463 -0.952 -3.641
N -0.497 -1.655 -1.932
H -0.635 -2.314 -3.892
C -0.494 -1.379 -3.355
C 0.494 0.868 2.087
C 0.259 -0.144 3.167
C 0.841 2.755 -0.012
H -1.633 -2.641 -0.463
H 0.123 1.138 -2.517
H -1.292 -0.683 -3.645
H 1.810 -1.242 2.757
C 0.127 0.741 -1.518
C 0.907 2.169 2.346
N -0.143 -0.667 0.220
C -0.195 -0.543 -1.155
H 0.602 0.246 4.128
C 0.277 0.535 0.752
H -2.602 -1.819 -1.697
C 0.445 1.447 -0.308
C -1.684 -2.392 -1.519
H -1.733 -3.320 -2.085
H 1.388 4.106 1.553
H 1.098 2.466 3.369
H -0.804 -0.368 3.256
H 0.974 3.483 -0.801
C 1.072 3.101 1.311
O 0.872 -1.403 2.879
H -0.039 -1.535 0.716

Harmonic vibrations (cm^-1): 49, 87, 97, 123, 160, 190, 218, 244, 256, 278, 316, 353, 373, 402, 428, 487, 525, 548, 567, 579, 605, 642, 696, 745, 752, 757, 800, 880, 900, 940, 965, 971, 1020, 1037, 1067, 1081, 1082, 1125, 1164, 1181, 1185, 1199, 1218, 1254, 1274, 1293, 1340, 1352, 1380, 1394, 1417, 1447, 1455, 1474, 1491, 1494, 1502, 1510, 1511, 1518, 1536, 1617, 1644, 1665, 2977, 2984, 3036, 3087, 3094, 3099, 3140, 3147, 3171, 3183, 3200, 3264, 3643, 3827
Zero-point energy: 148.3 kcal/mol
Entropy at 298.15 K (vibrations below 60 cm^-1 counted as 60): 467.6 J/(mol K)
Rotational constants (GHz): 1.147, 0.505, 0.365

CN(C)c1cc2cccc(N(C)C)c2[nH]1, C12H17N3

32
C12H17N3
H -3.664 2.528 -0.368
H -3.038 -1.031 0.564
H 1.843 3.324 -0.728
H 3.924 2.055 -0.330
N -0.719 -0.242 -0.201
C -3.618 1.779 -1.169
C -3.570 -0.119 0.311
C 2.969 1.549 -0.286
H 3.265 -2.499 -0.792
C 1.037 -2.161 1.671
C 2.845 -2.681 0.194
H -3.653 0.496 1.215
C -0.786 1.955 -0.692
H -0.950 -1.205 -0.372
H 2.601 -3.738 0.282
C 1.806 2.266 -0.508
N 1.626 -1.912 0.359
H -1.158 2.939 -0.914
C 1.749 -0.526 0.076
C 0.588 0.207 -0.177
H 0.129 -1.577 1.792
H 3.884 -0.340 0.170
N -2.893 0.590 -0.767
H -4.633 1.494 -1.438
H -4.570 -0.389 -0.024
C -1.536 0.816 -0.560
H 1.728 -1.894 2.482
H -3.138 2.223 -2.037
C 0.585 1.581 -0.465
H 0.791 -3.219 1.759
C 2.949 0.174 0.002
H 3.605 -2.444 0.951

Harmonic vibrations (cm^-1): 49, 69, 96, 119, 125, 190, 211, 239, 240, 256, 278, 301, 321, 343, 347, 375, 409, 450, 473, 498, 550, 568, 592, 622, 640, 692, 723, 746, 756, 802, 868, 882, 934, 941, 964, 1021, 1054, 1076, 1080, 1081, 1123, 1125, 1162, 1178, 1182, 1186, 1212, 1219, 1244, 1256, 1289, 1333, 1354, 1367, 1399, 1443, 1446, 1451, 1469, 1474, 1485, 1492, 1493, 1502, 1505, 1510, 1511, 1518, 1527, 1542, 1618, 1635, 1666, 2964, 2972, 2976, 2981, 3078, 3081, 3093, 3097, 3133, 3134, 3141, 3144, 3180, 3196, 3208, 3262, 3647
Zero-point energy: 173.2 kcal/mol
Entropy at 298.15 K (vibrations below 60 cm^-1 counted as 60): 494.2 J/(mol K)
Rotational constants (GHz): 1.030, 0.418, 0.312

CN(C)c1cc2cccc(O)c2[nH]1, C10H12N2O

25
C10H12N2O
H -0.513 -3.440 0.842
C 1.807 2.770 1.429
H 0.555 3.710 -2.107
C 0.085 -0.606 1.154
H -1.859 -2.512 1.536
H 0.183 -1.281 1.986
C 1.419 3.245 0.164
H 1.738 1.171 2.858
O 0.228 2.827 -1.922
H -0.973 -1.750 -2.463
C -0.589 -0.855 -0.016
H 1.720 4.234 -0.160
C -0.998 -2.518 -1.695
H -0.015 -3.005 -1.661
N -0.449 0.221 -0.868
N -1.363 -1.944 -0.406
H -1.002 0.380 -1.688
C 0.282 1.195 -0.224
C -1.476 -2.960 0.623
C 1.432 1.517 1.881
H -1.748 -3.255 -1.975
H -2.175 -3.721 0.285
C 0.654 2.455 -0.675
H 2.409 3.409 2.059
C 0.648 0.711 1.043

Harmonic vibrations (cm^-1): 50, 91, 153, 186, 193, 238, 259, 277, 284, 312, 333, 371, 418, 449, 488, 556, 563, 586, 596, 614, 696, 732, 748, 755, 791, 858, 879, 940, 957, 1021, 1048, 1076, 1080, 1125, 1162, 1172, 1183, 1214, 1225, 1257, 1281, 1311, 1356, 1388, 1401, 1448, 1459, 1474, 1493, 1500, 1503, 1510, 1519, 1544, 1617, 1639, 1696, 2976, 2984, 3094, 3098, 3141, 3144, 3168, 3189, 3205, 3265, 3679, 3845
Zero-point energy: 129.9 kcal/mol
Entropy at 298.15 K (vibrations below 60 cm^-1 counted as 60): 441.2 J/(mol K)
Rotational constants (GHz): 1.749, 0.525, 0.414

CN(C)c1cc2ccccc2[nH]1, C10H12N2

24
C10H12N2
H -0.388 -0.126 -2.163
H 0.866 -2.654 1.459
C 0.852 -2.979 0.423
H 1.576 -3.784 0.307
H -1.381 3.869 2.352
C -0.644 1.227 -0.378
H 1.140 -0.391 1.728
H -1.770 2.511 -1.699
C -0.434 1.996 1.946
C -0.184 1.064 0.945
C -0.195 0.085 -1.126
C -1.650 3.298 0.296
H 0.242 -2.588 -2.212
N 0.494 -0.139 1.004
N 1.222 -1.883 -0.464
C -1.171 3.120 1.601
H -0.071 1.853 2.954
H -2.228 4.181 0.061
C 0.511 -0.704 -0.257
H -0.149 -3.366 0.195
C 1.239 -2.302 -1.853
H 1.902 -3.159 -1.950
H 1.617 -1.493 -2.473
C -1.396 2.363 -0.696

Harmonic vibrations (cm^-1): 58, 91, 172, 196, 242, 245, 275, 330, 355, 374, 395, 452, 506, 548, 583, 617, 645, 692, 739, 756, 776, 820, 855, 907, 937, 938, 978, 1020, 1035, 1079, 1125, 1132, 1159, 1168, 1184, 1215, 1241, 1261, 1288, 1336, 1372, 1393, 1447, 1459, 1474, 1492, 1501, 1503, 1510, 1518, 1529, 1613, 1636, 1669, 2977, 2983, 3094, 3098, 3141, 3145, 3178, 3184, 3194, 3206, 3263, 3674
Zero-point energy: 127.2 kcal/mol
Entropy at 298.15 K (vibrations below 60 cm^-1 counted as 60): 417.6 J/(mol K)
Rotational constants (GHz): 2.736, 0.564, 0.481